Proton affinities (calculated, gas phase, 298.15 K, machine-learned potential, ±0.5 kcal/mol):

**CCN1CCSC1C**

ion formed: atom | proton affinity (kcal/mol)
CC[NH+]1CCSC1C: N | 227.5

**CCNC1CC(Cl)C(C(N)=O)C1**

CC[NH2+]C1CC(Cl)C(C(N)=O)C1: N | 239.9

**CCNCc1cocn1**

CC[NH2+]Cc1cocn1: N | 229.8
CCNCc1coc[nH+]1: N | 219.8